Computed proton affinities (gas phase, 298.15 K, machine-learned potential, ±0.5 kcal/mol)

C=CCC1C(=O)NC(=O)C1C#N

| ion formed | atom | proton affinity (kcal/mol) |
| --- | --- | --- |
| C=CCC1C(=[OH+])NC(=O)C1C#N | O | 193.0 |
| C=CCC1C(=O)NC(=[OH+])C1C#N | O | 188.5 |
| C=CCC1C(=O)NC(=O)C1C#[NH+] | N | 185.8 |

C=CCC1C(=O)NC(=O)C1CO

| ion formed | atom | proton affinity (kcal/mol) |
| --- | --- | --- |
| C=CCC1C(=O)NC(=[OH+])C1CO | O | 207.3 |
| C=CCC1C(=[OH+])NC(=O)C1CO | O | 206.4 |

C=CCC1C(=O)NC(=O)C1c1ccco1

| ion formed | atom | proton affinity (kcal/mol) |
| --- | --- | --- |
| C=CCC1C(=[OH+])NC(=O)C1c1ccco1 | O | 205.1 |
| C=CCC1C(=O)NC(=[OH+])C1c1ccco1 | O | 204.6 |

CC#CC1C(=O)NC(=O)C1Cl

| ion formed | atom | proton affinity (kcal/mol) |
| --- | --- | --- |
| CC#CC1C(=[OH+])NC(=O)C1Cl | O | 195.4 |
| CC#CC1C(=O)NC(=[OH+])C1Cl | O | 193.5 |

CC#CC1C(=O)NC(=O)C1OC(C)=O

| ion formed | atom | proton affinity (kcal/mol) |
| --- | --- | --- |
| CC#CC1C(=O)NC(=[OH+])C1OC(C)=O | O | 204.6 |
| CC#CC1C(=[OH+])NC(=O)C1OC(C)=O | O | 201.7 |

CC#CC1CC(=O)NC1=O

| ion formed | atom | proton affinity (kcal/mol) |
| --- | --- | --- |
| CC#CC1CC(=O)NC1=[OH+] | O | 200.1 |
| CC#CC1CC(=[OH+])NC1=O | O | 196.9 |